## Calculated vibrations (isolated molecules, harmonic)

### OCC[C@@H]1C=C[C@H](O)C=C1, C8H12O2

Harmonic vibrations (cm^-1): 93, 132, 137, 190, 231, 249, 294, 341, 362, 484, 512, 563, 570, 653, 663, 752, 755, 804, 879, 898, 928, 970, 980, 999, 1003, 1048, 1061, 1072, 1117, 1124, 1178, 1196, 1212, 1252, 1288, 1309, 1359, 1372, 1388, 1400, 1424, 1436, 1441, 1464, 1482, 1519, 1686, 1726, 3005, 3018, 3030, 3062, 3064, 3110, 3142, 3146, 3178, 3180, 3691, 3835
Zero-point energy: 119.3 kcal/mol
Entropy at 298.15 K (vibrations below 60 cm^-1 counted as 60): 394.4 J/(mol K)
Rotational constants (GHz): 1.864, 1.256, 1.080

### N#CCC[C@H](CCO)N=O, C6H10N2O2

Harmonic vibrations (cm^-1): 24, 46, 66, 80, 97, 145, 199, 260, 277, 321, 355, 385, 435, 478, 538, 602, 753, 808, 906, 914, 957, 1016, 1043, 1081, 1091, 1117, 1131, 1185, 1241, 1252, 1280, 1313, 1324, 1344, 1370, 1399, 1402, 1458, 1468, 1481, 1493, 1535, 1587, 2300, 3016, 3047, 3055, 3061, 3065, 3076, 3099, 3105, 3119, 3862
Zero-point energy: 101.6 kcal/mol
Entropy at 298.15 K (vibrations below 60 cm^-1 counted as 60): 449.6 J/(mol K)
Rotational constants (GHz): 2.602, 0.588, 0.527

### cyanomethylcyclobutane, N#CCC1CCC1, C6H9N

Harmonic vibrations (cm^-1): 94, 106, 191, 296, 368, 385, 568, 661, 754, 777, 874, 888, 921, 940, 973, 985, 1083, 1102, 1151, 1199, 1247, 1254, 1266, 1271, 1281, 1315, 1336, 1390, 1474, 1486, 1493, 1521, 2296, 3054, 3061, 3063, 3070, 3073, 3101, 3122, 3124, 3140
Zero-point energy: 86.9 kcal/mol
Entropy at 298.15 K (vibrations below 60 cm^-1 counted as 60): 344.3 J/(mol K)
Rotational constants (GHz): 5.065, 1.818, 1.707